Electron affinities of radicals, computed (isolated molecules, 298.15 K, machine-learned potential, ±2 kJ/mol)

radical: anion; electron affinity (kJ/mol)
[C]#CCC1C=CCC=C1: [C-]#CCC1C=CCC=C1; 288
CN1CCC(C2CC2)[CH]C1=O: CN1CCC(C2CC2)[CH-]C1=O; 140
[C]#Cc1cccc(S(=O)(=O)NC)c1: [C-]#Cc1cccc(S(=O)(=O)NC)c1; 350
C#Cc1cccc(S(=O)(=O)[N]C)c1: C#Cc1cccc(S(=O)(=O)[N-]C)c1; 306